## Calculated geometry (isolated molecules, Å, at the energy minimum)

### CSc1cc([C@@H](O)c2cccc(NN)c2)ccc1C(F)(F)C#N, C16H15F2N3OS

38
C16H15F2N3OS
F -2.368 1.806 3.835
C -1.069 -1.142 -3.321
H 3.087 -0.548 3.258
C 0.731 0.726 0.157
C -0.201 -0.818 -2.283
N -1.999 -3.061 -2.164
H 1.868 1.704 -1.345
H -2.153 -2.420 -1.391
H 0.912 2.197 -3.384
N -1.764 -2.349 -3.355
C -0.671 0.774 2.571
H 1.861 -0.867 1.029
H -2.599 -2.320 -3.915
C 0.376 -0.135 2.393
H 2.314 0.351 4.599
S 0.824 -1.293 3.660
C -0.513 0.943 -4.410
H -0.640 1.626 -5.239
C 0.360 1.267 -3.368
H -1.180 -3.613 -1.950
C -0.550 1.124 5.034
H -1.815 2.359 1.689
N 0.137 1.449 5.904
C 2.435 -0.619 4.124
H 2.860 -1.321 4.839
C 0.510 0.385 -2.308
H 2.843 -0.383 -1.971
F -2.095 -0.326 4.105
C 1.453 0.705 -1.171
C -0.314 1.630 0.349
C -1.011 1.655 1.546
H -0.064 -1.492 -1.449
O 2.506 -0.244 -1.083
C -1.220 -0.243 -4.390
H -1.894 -0.491 -5.200
C -1.430 0.828 3.873
C 1.065 -0.153 1.178
H -0.592 2.308 -0.447

Rotational constants (GHz): 0.424, 0.124, 0.120

### O=C(Nc1nccnn1)N[C@@H]1c2nccnc2C[C@@H]1Cl, C11H10ClN7O

30
C11H10ClN7O
C 2.700 -0.347 4.219
N 1.462 2.184 1.432
N 0.039 0.900 0.085
H 1.490 -1.832 3.215
H 1.853 3.102 1.563
C -1.211 0.184 -3.360
Cl 1.373 0.164 -2.522
H -0.752 -0.162 -4.281
N -2.233 -2.073 -2.841
C 1.849 1.253 2.356
C -2.523 -2.899 -1.822
H 0.245 0.112 0.683
C 1.835 -0.807 3.237
C -2.259 -2.586 -0.496
H 3.073 -0.981 5.008
C -0.235 0.941 -2.447
N -1.710 -1.417 -0.123
H -1.642 1.508 -0.960
C -1.444 -0.608 -1.131
H -0.087 1.984 -2.701
N 1.395 -0.002 2.281
O 0.400 3.094 -0.341
C -0.839 0.764 -1.033
H -2.970 -3.850 -2.079
H -2.490 -3.291 0.291
C 0.601 2.099 0.332
H -2.049 0.838 -3.617
N 3.117 0.920 4.229
C -1.682 -0.929 -2.470
N 2.691 1.738 3.290

Rotational constants (GHz): 0.566, 0.196, 0.164